Conformers of C=CC[C@@H](O)/C=C\C(=O)c1ccco1 (calculated, gas phase, atoms numbered as in the SMILES, hydrogens last, ±0.004 eV):

conformer: shape | relative energy (eV)
1: C1-C2-C3-C4 119°; C2-C3-C4-O5 175°; C3-C4-O5-H21 -168°; C3-C4-C6-C7 170°; C6-C7-C8-O9 17°; hydrogen bond O5-H···O9 1.96 Å | 0.000
2: C1-C2-C3-C4 121°; C2-C3-C4-O5 63°; C3-C4-O5-H21 -168°; C3-C4-C6-C7 170°; C6-C7-C8-O9 17°; hydrogen bond O5-H···O9 1.96 Å | 0.008
3: C1-C2-C3-C4 -6°; C2-C3-C4-O5 174°; C3-C4-O5-H21 -169°; C3-C4-C6-C7 171°; C6-C7-C8-O9 18°; hydrogen bond O5-H···O9 1.96 Å | 0.032
4: C1-C2-C3-C4 -121°; C2-C3-C4-O5 -59°; C3-C4-O5-H21 -168°; C3-C4-C6-C7 168°; C6-C7-C8-O9 19°; hydrogen bond O5-H···O9 1.96 Å | 0.045
5: C1-C2-C3-C4 120°; C2-C3-C4-O5 175°; C3-C4-O5-H21 -168°; C3-C4-C6-C7 171°; C6-C7-C8-O9 16°; hydrogen bond O5-H···O9 1.95 Å | 0.047